Vibrations (calculated, isolated molecules, harmonic)

SC1(/N=C\c2cc3c(cn2)[C@H]2CCCC[C@@H]2NC3)CCCC1, C18H25N3S:

Vibrational wavenumbers, cm⁻¹: 14, 37, 55, 58, 95, 112, 118, 146, 168, 182, 197, 215, 241, 253, 263, 276, 321, 328, 366, 379, 393, 415, 421, 437, 465, 487, 509, 533, 536, 567, 590, 629, 640, 668, 732, 751, 774, 780, 812, 820, 824, 844, 859, 874, 886, 900, 912, 916, 928, 937, 944, 954, 970, 977, 980, 989, 1004, 1049, 1056, 1068, 1082, 1083, 1092, 1121, 1138, 1150, 1160, 1167, 1186, 1215, 1218, 1223, 1234, 1241, 1244, 1259, 1264, 1267, 1285, 1304, 1309, 1312, 1324, 1328, 1340, 1345, 1345, 1351, 1356, 1368, 1379, 1384, 1393, 1404, 1407, 1442, 1480, 1489, 1489, 1492, 1492, 1496, 1498, 1503, 1508, 1522, 1525, 1599, 1640, 1700, 2692, 2968, 2991, 3013, 3018, 3019, 3023, 3027, 3042, 3051, 3062, 3072, 3080, 3081, 3083, 3085, 3088, 3092, 3096, 3106, 3121, 3150, 3163, 3175, 3497
Zero-point energy: 255.3 kcal/mol
Entropy at 298.15 K (vibrations below 60 cm^-1 counted as 60): 598.5 J/(mol K)
Rotational constants (GHz): 0.664, 0.119, 0.108

Nc1ccc([C@@H]2CC[C@H](S)CC2)cc1, C12H17NS:

Vibrational wavenumbers, cm⁻¹: 34, 49, 73, 145, 171, 191, 202, 231, 264, 296, 328, 361, 387, 395, 417, 459, 471, 538, 544, 593, 649, 652, 707, 742, 793, 798, 828, 829, 839, 860, 885, 914, 935, 948, 955, 972, 1019, 1034, 1053, 1085, 1094, 1104, 1109, 1144, 1179, 1199, 1209, 1211, 1245, 1273, 1302, 1306, 1317, 1328, 1348, 1354, 1363, 1374, 1384, 1391, 1407, 1472, 1480, 1487, 1492, 1500, 1559, 1633, 1657, 1675, 2703, 2995, 3010, 3023, 3036, 3040, 3070, 3075, 3078, 3084, 3088, 3162, 3163, 3178, 3181, 3562, 3663
Zero-point energy: 167.8 kcal/mol
Entropy at 298.15 K (vibrations below 60 cm^-1 counted as 60): 478.2 J/(mol K)
Rotational constants (GHz): 1.636, 0.270, 0.256

COC(=O)[C@]1(C(=O)Oc2ncon2)c2nc[nH]c2C[C@H]1[N+](=O)[O-], C11H9N5O7:

Vibrational wavenumbers, cm⁻¹: 25, 34, 42, 47, 52, 69, 78, 97, 103, 130, 142, 164, 172, 195, 249, 252, 275, 309, 326, 347, 364, 386, 402, 476, 508, 513, 623, 646, 651, 674, 691, 708, 717, 733, 761, 766, 816, 824, 827, 876, 887, 909, 938, 944, 954, 973, 982, 1020, 1032, 1052, 1079, 1084, 1112, 1136, 1150, 1186, 1201, 1221, 1254, 1261, 1272, 1309, 1313, 1320, 1339, 1385, 1386, 1391, 1404, 1469, 1478, 1496, 1498, 1505, 1532, 1536, 1615, 1616, 1640, 1790, 1827, 3064, 3072, 3111, 3158, 3180, 3193, 3266, 3280, 3676
Zero-point energy: 139.5 kcal/mol
Entropy at 298.15 K (vibrations below 60 cm^-1 counted as 60): 616.2 J/(mol K)
Rotational constants (GHz): 0.375, 0.218, 0.198

C=C(C)[C@H]1COC(=O)C1, C7H10O2:

Vibrational wavenumbers, cm⁻¹: 73, 83, 164, 216, 249, 264, 368, 443, 481, 550, 563, 687, 744, 751, 784, 856, 917, 922, 945, 991, 1019, 1047, 1071, 1082, 1107, 1184, 1194, 1234, 1260, 1316, 1322, 1359, 1400, 1425, 1460, 1469, 1494, 1502, 1532, 1703, 1850, 3034, 3060, 3068, 3093, 3096, 3129, 3133, 3143, 3144, 3232
Zero-point energy: 100.4 kcal/mol
Entropy at 298.15 K (vibrations below 60 cm^-1 counted as 60): 380.6 J/(mol K)
Rotational constants (GHz): 3.100, 1.202, 1.130

CO[C@](C)(O)CCl, C4H9ClO2:

Vibrational wavenumbers, cm⁻¹: 104, 107, 171, 197, 237, 297, 330, 383, 421, 458, 538, 616, 764, 795, 880, 951, 976, 1086, 1117, 1141, 1186, 1221, 1264, 1279, 1305, 1391, 1432, 1472, 1474, 1492, 1500, 1516, 1525, 3030, 3059, 3104, 3106, 3145, 3148, 3152, 3178, 3770
Zero-point energy: 83.4 kcal/mol
Entropy at 298.15 K (vibrations below 60 cm^-1 counted as 60): 374.2 J/(mol K)
Rotational constants (GHz): 3.391, 1.467, 1.292

N#C[C@](O)(CCO)c1ccc([N+](=O)[O-])cc1, C10H10N2O4:

Vibrational wavenumbers, cm⁻¹: 28, 47, 58, 63, 107, 149, 153, 198, 216, 260, 281, 304, 322, 364, 397, 417, 444, 475, 506, 531, 539, 591, 627, 638, 668, 706, 730, 767, 853, 863, 870, 888, 938, 957, 989, 999, 1005, 1035, 1104, 1117, 1132, 1134, 1145, 1199, 1225, 1244, 1277, 1315, 1328, 1348, 1375, 1387, 1434, 1450, 1464, 1475, 1531, 1535, 1588, 1651, 1658, 2279, 3036, 3058, 3084, 3115, 3184, 3227, 3236, 3239, 3688, 3859
Zero-point energy: 123.1 kcal/mol
Entropy at 298.15 K (vibrations below 60 cm^-1 counted as 60): 509.7 J/(mol K)
Rotational constants (GHz): 1.406, 0.244, 0.230